# Isomers of C7H9NO2 (calculated, isolated molecules, 298.15 K, ±1.9 kJ/mol)

isomer,enthalpy above the lowest of these (kJ/mol)
CC(=O)N[C@@H]1C=C1C(C)=O,241
N#C[C@@H]1CC[C@@H](C(=O)O)C1,0
N#CCC/C(O)=C/[C@@H]1CO1,215